Computed effects of one substituent (isolated molecules, 298.15 K, machine-learned potential, ±0.6 kcal/mol):

**Bond dissociation enthalpy**

substituent: molecule; product; bond dissociation enthalpy (kcal/mol)
- isopropyl: CC(C)COC(=O)C(O)C(=O)O; CC(C)COC(=O)C([O])C(=O)O + [H]; 112.7
- carboxy: O=C(O)COC(=O)C(O)C(=O)O; [O]C(C(=O)O)C(=O)OCC(=O)O + [H]; 113.1
- nitro: O=C(O)C(O)C(=O)OC[N+](=O)[O-]; [O]C(C(=O)O)C(=O)OC[N+](=O)[O-] + [H]; 111.7
- fluoro: O=C(O)C(O)C(=O)OCF; [O]C(C(=O)O)C(=O)OCF + [H]; 112.3
- mercapto: O=C(O)C(O)C(=O)OCS; [O]C(C(=O)O)C(=O)OCS + [H]; 111.5
- trifluoromethyl: O=C(O)C(O)C(=O)OCC(F)(F)F; [O]C(C(=O)O)C(=O)OCC(F)(F)F + [H]; 111.3
- benzyl: O=C(O)C(O)C(=O)OCCc1ccccc1; [O]C(C(=O)O)C(=O)OCCc1ccccc1 + [H]; 112.1
- methylsulfonyl: CS(=O)(=O)COC(=O)C(O)C(=O)O; CS(=O)(=O)COC(=O)C([O])C(=O)O + [H]; 113.8
- methylthio: CSCOC(=O)C(O)C(=O)O; CSCOC(=O)C([O])C(=O)O + [H]; 112.1
- chloro: O=C(O)C(O)C(=O)OCCl; [O]C(C(=O)O)C(=O)OCCl + [H]; 111.5
- dimethylamino: CN(C)COC(=O)C(O)C(=O)O; CN(C)COC(=O)C([O])C(=O)O + [H]; 111.9
- aminomethyl: NCCOC(=O)C(O)C(=O)O; NCCOC(=O)C([O])C(=O)O + [H]; 112.7
- hydroxy: O=C(O)C(O)C(=O)OCO; [O]C(C(=O)O)C(=O)OCO + [H]; 111.6
- formyl: O=CCOC(=O)C(O)C(=O)O; [O]C(C(=O)O)C(=O)OCC=O + [H]; 111.5
- H: COC(=O)C(O)C(=O)O; COC(=O)C([O])C(=O)O + [H]; 112.6
- ethynyl: C#CCOC(=O)C(O)C(=O)O; C#CCOC(=O)C([O])C(=O)O + [H]; 111.7
- tert-butyl: CC(C)(C)COC(=O)C(O)C(=O)O; CC(C)(C)COC(=O)C([O])C(=O)O + [H]; 112.4
- carbamoyl: NC(=O)COC(=O)C(O)C(=O)O; NC(=O)COC(=O)C([O])C(=O)O + [H]; 112.7
- acetamido: CC(=O)NCOC(=O)C(O)C(=O)O; CC(=O)NCOC(=O)C([O])C(=O)O + [H]; 112.4
- amino: NCOC(=O)C(O)C(=O)O; NCOC(=O)C([O])C(=O)O + [H]; 112.8
- ethyl: CCCOC(=O)C(O)C(=O)O; CCCOC(=O)C([O])C(=O)O + [H]; 112.5
- phenyl: O=C(O)C(O)C(=O)OCc1ccccc1; [O]C(C(=O)O)C(=O)OCc1ccccc1 + [H]; 112.1
- cyclopropyl: O=C(O)C(O)C(=O)OCC1CC1; [O]C(C(=O)O)C(=O)OCC1CC1 + [H]; 112.3
- hydroxymethyl: O=C(O)C(O)C(=O)OCCO; [O]C(C(=O)O)C(=O)OCCO + [H]; 111.9
- vinyl: C=CCOC(=O)C(O)C(=O)O; C=CCOC(=O)C([O])C(=O)O + [H]; 112.2
- bromo: O=C(O)C(O)C(=O)OCBr; [O]C(C(=O)O)C(=O)OCBr + [H]; 113.1
- methoxy: COCOC(=O)C(O)C(=O)O; COCOC(=O)C([O])C(=O)O + [H]; 112.7
- acetoxy: CC(=O)OCOC(=O)C(O)C(=O)O; CC(=O)OCOC(=O)C([O])C(=O)O + [H]; 114.6
- cyano: N#CCOC(=O)C(O)C(=O)O; N#CCOC(=O)C([O])C(=O)O + [H]; 111.4
- methyl: CCOC(=O)C(O)C(=O)O; CCOC(=O)C([O])C(=O)O + [H]; 111.9
- acetyl: CC(=O)COC(=O)C(O)C(=O)O; CC(=O)COC(=O)C([O])C(=O)O + [H]; 112.4
- methoxycarbonyl: COC(=O)COC(=O)C(O)C(=O)O; COC(=O)COC(=O)C([O])C(=O)O + [H]; 112.8

- 4-methoxyphenyl: COc1ccc(NC(Cl)C(=O)O)cc1; COc1ccc(N[C](Cl)C(=O)O)cc1 + [H]; 84.6
- difluoromethyl: O=C(O)C(Cl)NC(F)F; O=C(O)[C](Cl)NC(F)F + [H]; 85.3
- isopropenyl: C=C(C)NC(Cl)C(=O)O; C=C(C)N[C](Cl)C(=O)O + [H]; 86.8
- H: NC(Cl)C(=O)O; N[C](Cl)C(=O)O + [H]; 83.7
- methoxy: CONC(Cl)C(=O)O; CON[C](Cl)C(=O)O + [H]; 85.3
- dimethylamino: CN(C)NC(Cl)C(=O)O; CN(C)N[C](Cl)C(=O)O + [H]; 87.1

**Hydrolysis of the C(=O)-N bond with O**

substituent: molecule; product; reaction enthalpy (kcal/mol)
- carboxy: C=CC(N)C(=O)NCC(=O)O; C=CC(N)C(=O)O + NCC(=O)O; 7.6
- methyl: C=CC(N)C(=O)NCC; C=CC(N)C(=O)O + CCN; 9.1
- cyano: C=CC(N)C(=O)NCC#N; C=CC(N)C(=O)O + N#CCN; 6.2
- methylsulfonyl: C=CC(N)C(=O)NCS(C)(=O)=O; C=CC(N)C(=O)O + CS(=O)(=O)CN; 8.3
- tert-butyl: C=CC(N)C(=O)NCC(C)(C)C; C=CC(N)C(=O)O + CC(C)(C)CN; 10.2
- silyl: C=CC(N)C(=O)NC[SiH3]; C=CC(N)C(=O)O + NC[SiH3]; 9.1
- trifluoromethoxy: C=CC(N)C(=O)NCOC(F)(F)F; C=CC(N)C(=O)O + NCOC(F)(F)F; 4.4
- cyclopropyl: C=CC(N)C(=O)NCC1CC1; C=CC(N)C(=O)O + NCC1CC1; 9.0
- bromo: C=CC(N)C(=O)NCBr; C=CC(N)C(=O)O + NCBr; 4.5
- ethynyl: C#CCNC(=O)C(N)C=C; C#CCN + C=CC(N)C(=O)O; 7.0
- 2-oxopropyl: C=CC(N)C(=O)NCCC(C)=O; C=CC(N)C(=O)O + CC(=O)CCN; 8.9
- hydroxy: C=CC(N)C(=O)NCO; C=CC(N)C(=O)O + NCO; 8.4
- phenyl: C=CC(N)C(=O)NCc1ccccc1; C=CC(N)C(=O)O + NCc1ccccc1; 9.2
- H: C=CC(N)C(=O)NC; C=CC(N)C(=O)O + CN; 9.0
- acetoxy: C=CC(N)C(=O)NCOC(C)=O; C=CC(N)C(=O)O + CC(=O)OCN; 6.9
- fluoro: C=CC(N)C(=O)NCF; C=CC(N)C(=O)O + NCF; 3.6
- methoxycarbonyl: C=CC(N)C(=O)NCC(=O)OC; C=CC(N)C(=O)O + COC(=O)CN; 7.7
- methoxy: C=CC(N)C(=O)NCOC; C=CC(N)C(=O)O + COCN; 6.7
- mercapto: C=CC(N)C(=O)NCS; C=CC(N)C(=O)O + NCS; 7.8
- nitro: C=CC(N)C(=O)NC[N+](=O)[O-]; C=CC(N)C(=O)O + NC[N+](=O)[O-]; 6.8
- aminomethyl: C=CC(N)C(=O)NCCN; C=CC(N)C(=O)O + NCCN; 9.1
- acetyl: C=CC(N)C(=O)NCC(C)=O; C=CC(N)C(=O)O + CC(=O)CN; 8.8
- benzyl: C=CC(N)C(=O)NCCc1ccccc1; C=CC(N)C(=O)O + NCCc1ccccc1; 10.3
- dimethylamino: C=CC(N)C(=O)NCN(C)C; C=CC(N)C(=O)O + CN(C)CN; 8.5
- trifluoromethyl: C=CC(N)C(=O)NCC(F)(F)F; C=CC(N)C(=O)O + NCC(F)(F)F; 6.4
- chloro: C=CC(N)C(=O)NCCl; C=CC(N)C(=O)O + NCCl; 4.3
- isopropyl: C=CC(N)C(=O)NCC(C)C; C=CC(N)C(=O)O + CC(C)CN; 9.8
- ethyl: C=CC(N)C(=O)NCCC; C=CC(N)C(=O)O + CCCN; 9.3
- amino: C=CC(N)C(=O)NCN; C=CC(N)C(=O)O + NCN; 9.0
- hydroxymethyl: C=CC(N)C(=O)NCCO; C=CC(N)C(=O)O + NCCO; 8.7
- vinyl: C=CCNC(=O)C(N)C=C; C=CC(N)C(=O)O + C=CCN; 8.4
- methylthio: C=CC(N)C(=O)NCSC; C=CC(N)C(=O)O + CSCN; 8.5
- formyl: C=CC(N)C(=O)NCC=O; C=CC(N)C(=O)O + NCC=O; 8.3